## Geometry, computed (isolated molecules, Å, at the energy minimum)

### C#CCSc1c(Cl)ccc2c(CCC3CCC3)c(C)ccc12, C20H21ClS

43
C#CCSc1c(Cl)ccc2c(CCC3CCC3)c(C)ccc12 C20H21ClS
C -3.490 0.056 0.173
C -3.729 1.132 -0.314
C -3.950 2.436 -0.917
S -2.634 3.633 -0.506
C -1.231 2.707 -1.054
C -0.956 2.565 -2.397
Cl -1.954 3.287 -3.611
C 0.150 1.818 -2.846
C 0.969 1.201 -1.941
C 0.736 1.297 -0.545
C 1.570 0.617 0.397
C 2.630 -0.334 -0.100
C 2.060 -1.635 -0.685
C 1.150 -2.410 0.247
C 0.549 -3.731 -0.285
C -0.759 -3.393 0.463
C -0.300 -1.920 0.495
C 1.349 0.791 1.750
C 2.193 0.122 2.803
C 0.271 1.601 2.177
C -0.578 2.208 1.292
C -0.366 2.080 -0.100
H -3.279 -0.892 0.604
H -4.866 2.891 -0.542
H -4.026 2.353 -2.000
H 0.335 1.744 -3.908
H 1.813 0.638 -2.308
H 3.251 0.154 -0.854
H 3.300 -0.589 0.720
H 2.897 -2.276 -0.978
H 1.498 -1.420 -1.598
H 1.648 -2.596 1.203
H 1.058 -4.662 -0.043
H 0.408 -3.672 -1.366
H -0.766 -3.828 1.461
H -1.700 -3.625 -0.032
H -0.502 -1.332 1.388
H -0.667 -1.370 -0.374
H 1.877 0.440 3.795
H 2.105 -0.964 2.759
H 3.248 0.369 2.694
H 0.103 1.722 3.239
H -1.415 2.789 1.645

Rotational constants (GHz): 0.373, 0.167, 0.166

### C#CC[Si@](C)([C@H](CCl)N(C)C)n1cnc(SC)c1N, C12H21ClN4SSi

40
C#CC[Si@](C)([C@H](CCl)N(C)C)n1cnc(SC)c1N C12H21ClN4SSi
C -3.427 2.538 -1.511
C -2.719 2.164 -0.608
C -1.800 1.698 0.421
Si -0.113 1.331 -0.312
C 0.638 2.877 -1.013
C -0.139 -0.055 -1.609
C -0.685 0.395 -2.951
Cl -0.382 -0.788 -4.272
N -0.738 -1.259 -1.003
C -0.028 -2.497 -1.315
C -2.165 -1.401 -1.254
N 0.927 0.789 1.001
C 2.168 1.318 1.334
N 2.683 0.795 2.407
C 1.762 -0.158 2.820
S 1.936 -1.142 4.245
C 3.338 -2.168 3.746
C 0.689 -0.175 1.968
N -0.497 -0.898 1.999
H -4.078 2.874 -2.280
H -2.184 0.813 0.929
H -1.667 2.467 1.186
H 1.581 2.680 -1.524
H 0.819 3.614 -0.230
H -0.051 3.321 -1.733
H 0.928 -0.268 -1.745
H -0.202 1.318 -3.264
H -1.758 0.556 -2.928
H 1.028 -2.378 -1.079
H -0.427 -3.294 -0.686
H -0.127 -2.798 -2.362
H -2.691 -0.481 -1.004
H -2.390 -1.657 -2.296
H -2.554 -2.198 -0.620
H 2.627 2.088 0.739
H 4.178 -1.530 3.485
H 3.072 -2.805 2.907
H 3.602 -2.783 4.604
H -0.454 -1.601 2.723
H -0.698 -1.300 1.085

Rotational constants (GHz): 0.450, 0.173, 0.155